Calculated enthalpies of isomers (isolated molecules, 298.15 K):

C11H10BrNO2 (±0.2 kcal/mol)

isomer: ΔH relative to the lowest isomer listed (kcal/mol)
CCc1ccc(/C(Br)=N\O)c2occc12: 3.4
CCc1ccc(/C(Br)=N/O)c2occc12: 0.0

C8H13NO4 (±0.2 kcal/mol)

CC(=O)O[C@H]1CCC[C@@H]([N+](=O)[O-])C1: 0.4
CC(=O)O[C@H]1CCC[C@H]([N+](=O)[O-])C1: 0.0

C9H11N3O2 (±0.6 kcal/mol)

O=C(Nc1ccncn1)[C@H]1CCOC1: 0.0
O=C(Oc1cncnc1)[C@H]1CCNC1: 14.4
C#CNCC[C@H](C)c1nnc(C=O)o1: 74.1
O=Cc1nc2c([nH]1)C[C@H](/C=N/O)CC2: 33.1
CC(=O)c1nccnc1[C@H](C)/C=N\O: 45.6

C14H20ClN5O2 (±0.3 kcal/mol)

N#C[C@H]1CC[C@@]2(Cl)CCCC[C@@H]2N(C(O)(O)c2nc[nH]n2)C1: 2.1
N#C[C@H]1CC[C@@]2(Cl)CCCC[C@H]2N(C(O)(O)c2nc[nH]n2)C1: 0.0
N#C[C@H]1CC[C@]2(Cl)CCCC[C@H]2N(C(O)(O)c2nc[nH]n2)C1: 1.4
N#C[C@H]1CC[C@]2(Cl)CCCC[C@@H]2N(C(O)(O)c2nc[nH]n2)C1: 2.4